# Geometry and vibrations of N#Cc1ccc(/C=C\OC[C@H]2CO2)cc1, C12H11NO2 (calculated, gas phase, Å, at the energy minimum)

26
N#Cc1ccc(/C=C\OC[C@H]2CO2)cc1 C12H11NO2
C -0.7005 -3.0445 1.9613
O -1.2644 -2.0257 2.7802
H -2.4139 1.1566 0.0680
H -2.1099 -3.2460 0.3656
C 0.6778 3.3166 -1.2383
C 2.9472 3.3654 -2.1665
H -0.7387 -4.0403 2.3921
C -1.7358 -0.7694 0.1436
C -1.5618 0.5269 -0.1478
H 0.6462 4.3952 -1.2878
H 2.7417 0.7195 -1.9428
H -2.6647 -1.1223 0.5721
C -0.3820 1.2002 -0.6794
O -0.7913 -1.7188 -0.0726
H 0.7317 -2.3063 3.4610
C 1.8583 1.2421 -1.6054
C -1.0565 -2.9864 0.5019
H -0.4505 -3.7037 -0.0491
C 0.7712 0.5325 -1.1200
C -0.4031 2.6010 -0.7542
N 3.8599 3.9542 -2.5698
H 0.5362 -1.2289 1.9781
C 1.8198 2.6362 -1.6660
H 0.8104 -0.5438 -1.0868
C 0.1576 -2.0416 2.5836
H -1.2851 3.1313 -0.4212

Frequencies (harmonic, cm-1): 18, 34, 61, 78, 108, 122, 159, 226, 260, 282, 314, 368, 392, 410, 438, 522, 548, 573, 608, 653, 680, 733, 764, 769, 790, 832, 852, 864, 869, 933, 946, 977, 993, 994, 1012, 1039, 1078, 1128, 1136, 1162, 1170, 1185, 1200, 1226, 1232, 1270, 1287, 1319, 1338, 1350, 1408, 1438, 1443, 1457, 1502, 1535, 1546, 1597, 1655, 1702, 2277, 3034, 3110, 3122, 3130, 3177, 3184, 3197, 3202, 3209, 3222, 3242
Zero-point energy: 536.5 kJ/mol
Entropy at 298.15 K (vibrations below 60 cm^-1 counted as 60): 487.9 J/(mol K)
Rotational constants (GHz): 1.524, 0.252, 0.239